Electron affinities of radicals (computed, isolated molecules, 298.15 K, ±3 kJ/mol):

radical: anion; electron affinity (kJ/mol)
COC1CCC([O])C1C#Cc1cc([N+](=O)[O-])ccc1Cl: COC1CCC([O-])C1C#Cc1cc([N+](=O)[O-])ccc1Cl; 257.5